Calculated effects of one substituent (gas phase, 298.15 K, from a machine-learned potential, ±2 kJ/mol):

**Addition of hydrogen cyanide to the carbonyl group with C#N**

H: C=C(C)CC=O | C=C(C)CC(O)C#N | -60
fluoromethyl: C=C(C)CC(=O)CF | C=C(C)CC(O)(C#N)CF | -53
cyclobutyl: C=C(C)CC(=O)C1CCC1 | C=C(C)CC(O)(C#N)C1CCC1 | -46
vinyl: C=CC(=O)CC(=C)C | C=CC(O)(C#N)CC(=C)C | -42
4-nitrophenyl: C=C(C)CC(=O)c1ccc([N+](=O)[O-])cc1 | C=C(C)CC(O)(C#N)c1ccc([N+](=O)[O-])cc1 | -34
cyclopropyl: C=C(C)CC(=O)C1CC1 | C=C(C)CC(O)(C#N)C1CC1 | -34
ethynyl: C#CC(=O)CC(=C)C | C#CC(O)(C#N)CC(=C)C | -33

**Bond dissociation enthalpy**

substituent: molecule | product | bond dissociation enthalpy (kJ/mol)
hydroxymethyl: C=CN1CCN(CO)CC1 | C=CN1[CH]CN(CO)CC1 + [H] | 360
phenyl: C=CN1CCN(c2ccccc2)CC1 | C=CN1[CH]CN(c2ccccc2)CC1 + [H] | 369
amino: C=CN1CCN(N)CC1 | C=CN1[CH]CN(N)CC1 + [H] | 385
chloro: C=CN1CCN(Cl)CC1 | C=CN1[CH]CN(Cl)CC1 + [H] | 385
methoxy: C=CN1CCN(OC)CC1 | C=CN1[CH]CN(OC)CC1 + [H] | 386
fluoro: C=CN1CCN(F)CC1 | C=CN1[CH]CN(F)CC1 + [H] | 386
acetoxy: C=CN1CCN(OC(C)=O)CC1 | C=CN1[CH]CN(OC(C)=O)CC1 + [H] | 386
mercapto: C=CN1CCN(S)CC1 | C=CN1[CH]CN(S)CC1 + [H] | 386
tert-butyl: C=CN1CCN(C(C)(C)C)CC1 | C=CN1[CH]CN(C(C)(C)C)CC1 + [H] | 386
ethyl: C=CN1CCN(CC)CC1 | C=CN1[CH]CN(CC)CC1 + [H] | 386
cyclopropyl: C=CN1CCN(C2CC2)CC1 | C=CN1[CH]CN(C2CC2)CC1 + [H] | 386
methyl: C=CN1CCN(C)CC1 | C=CN1[CH]CN(C)CC1 + [H] | 386
benzyl: C=CN1CCN(Cc2ccccc2)CC1 | C=CN1[CH]CN(Cc2ccccc2)CC1 + [H] | 386
carbamoyl: C=CN1CCN(C(N)=O)CC1 | C=CN1[CH]CN(C(N)=O)CC1 + [H] | 386
methoxycarbonyl: C=CN1CCN(C(=O)OC)CC1 | C=CN1[CH]CN(C(=O)OC)CC1 + [H] | 386
isopropyl: C=CN1CCN(C(C)C)CC1 | C=CN1[CH]CN(C(C)C)CC1 + [H] | 386
carboxy: C=CN1CCN(C(=O)O)CC1 | C=CN1[CH]CN(C(=O)O)CC1 + [H] | 386
bromo: C=CN1CCN(Br)CC1 | C=CN1[CH]CN(Br)CC1 + [H] | 387
dimethylamino: C=CN1CCN(N(C)C)CC1 | C=CN1[CH]CN(N(C)C)CC1 + [H] | 387
vinyl: C=CN1CCN(C=C)CC1 | C=CN1[CH]CN(C=C)CC1 + [H] | 387
acetyl: C=CN1CCN(C(C)=O)CC1 | C=CN1[CH]CN(C(C)=O)CC1 + [H] | 388
hydroxy: C=CN1CCN(O)CC1 | C=CN1[CH]CN(O)CC1 + [H] | 388
aminomethyl: C=CN1CCN(CN)CC1 | C=CN1[CH]CN(CN)CC1 + [H] | 388
formyl: C=CN1CCN(C=O)CC1 | C=CN1[CH]CN(C=O)CC1 + [H] | 388
H: C=CN1CCNCC1 | C=CN1[CH]CNCC1 + [H] | 389
nitro: C=CN1CCN([N+](=O)[O-])CC1 | C=CN1[CH]CN([N+](=O)[O-])CC1 + [H] | 389
ethynyl: C#CN1CCN(C=C)CC1 | C#CN1C[CH]N(C=C)CC1 + [H] | 389
methylsulfonyl: C=CN1CCN(S(C)(=O)=O)CC1 | C=CN1[CH]CN(S(C)(=O)=O)CC1 + [H] | 389
methylthio: C=CN1CCN(SC)CC1 | C=CN1[CH]CN(SC)CC1 + [H] | 390
trifluoromethyl: C=CN1CCN(C(F)(F)F)CC1 | C=CN1[CH]CN(C(F)(F)F)CC1 + [H] | 390
cyano: C=CN1CCN(C#N)CC1 | C=CN1[CH]CN(C#N)CC1 + [H] | 390
acetamido: C=CN1CCN(NC(C)=O)CC1 | C=CN1[CH]CN(NC(C)=O)CC1 + [H] | 390

**Loss of water**

substituent: molecule | product | reaction enthalpy (kJ/mol)
ethynyl: C#CC(O)CCOC | C#CC=CCOC + O | 35
cyano: COCCC(O)C#N | COCC=CC#N + O | 38
phenyl: COCCC(O)c1ccccc1 | COCC=Cc1ccccc1 + O | 43
4-pyridyl: COCCC(O)c1ccncc1 | COCC=Cc1ccncc1 + O | 44
4-cyanophenyl: COCCC(O)c1ccc(C#N)cc1 | COCC=Cc1ccc(C#N)cc1 + O | 44
4-(trifluoromethyl)phenyl: COCCC(O)c1ccc(C(F)(F)F)cc1 | COCC=Cc1ccc(C(F)(F)F)cc1 + O | 44
formyl: COCCC(O)C=O | COCC=CC=O + O | 45
H: COCCCO | C=CCOC + O | 47
tert-butyl: COCCC(O)C(C)(C)C | COCC=CC(C)(C)C + O | 52
phenoxy: COCCC(O)Oc1ccccc1 | COCC=COc1ccccc1 + O | 84